**Tautomeric equilibria (calculated, gas phase, 298.15 K, machine-learned potential, ±0.03 eV)**

tautomer A	tautomer B	ΔH (A to B) (eV)	ΔG (A to B) (eV)	B at equilibrium (%)
CC(=O)Nc1cccc2c1nnn2C(C)(C)C	C=C(O)Nc1cccc2c1nnn2C(C)(C)C	1.082	1.109	<1
CC(=O)Nc1cccc2c1nnn2C(C)(C)C	C=C(O)N=c1cccc2n(C(C)(C)C)[nH]nc1-2	2.989	3.011	<1
CC(=O)Nc1cccc2c1nnn2C(C)(C)C	CC(O)=Nc1cccc2c1nnn2C(C)(C)C	0.435	0.475	<1
CC(=O)Nc1cccc2c1nnn2C(C)(C)C	CC(=O)N=c1cccc2n(C(C)(C)C)[nH]nc1-2	2.258	2.252	<1
C=C(C)C=NC(C)=O	C=C(C)C=NC(=C)O	0.635	0.668	<1
CSC(Cc1ccc(F)cc1)OC(C)=O	C=C(O)OC(Cc1ccc(F)cc1)SC	1.197	1.233	<1
CC(=O)C1C=CC=CC1=O	CC(=O)C1=CC=CCC1=O	-0.109	-0.113	99
CC(=O)C1C=CC=CC1=O	C=C(O)C1C=CC=CC1=O	0.399	0.444	<1
CC(=O)C1C=CC=CC1=O	CC(=O)C1=CCC=CC1=O	-0.153	-0.145	>99